Acidities (calculated, gas phase, 298.15 K, ±0.02 eV)

N=C(CCO)CC(F)F

| ion formed | atom | deprotonation enthalpy (eV) |
| --- | --- | --- |
| N=C(CC[O-])CC(F)F | O | 15.603 |

CC(=O)C(F)Cl

| ion formed | atom | deprotonation enthalpy (eV) |
| --- | --- | --- |
| [CH2-]C(=O)C(F)Cl | C | 15.353 |
| CC(=O)[C-](F)Cl | C | 15.627 |

OB(O)CCC(S)Br

| ion formed | atom | deprotonation enthalpy (eV) |
| --- | --- | --- |
| [O-]B(O)CCC(S)Br | O | 15.042 |

NNC(=S)NC(F)(F)F

| ion formed | atom | deprotonation enthalpy (eV) |
| --- | --- | --- |
| NNC(=S)[N-]C(F)(F)F | N | 14.171 |
| N[N-]C(=S)NC(F)(F)F | N | 14.317 |
| [NH-]NC(=S)NC(F)(F)F | N | 15.241 |